Conformers of C1CC[C@H]2[C@H](C1)CCCO[C@H]1SCSC[C@@H]21 (computed, isolated molecules, atoms numbered as in the SMILES, hydrogens last, machine-learned potential, ±0.1 kcal/mol):

| conformer | shape | relative energy (kcal/mol) |
| --- | --- | --- |
| 1 | differs in other angles | 0.00 |
| 2 | differs in other angles | 2.15 |
| 3 | differs in other angles | 2.52 |
| 4 | C16 on C4 equatorial; C7 on C5 equatorial; O10 on C11 equatorial; C4 on C16 axial | 4.23 |
| 5 | differs in other angles | 4.76 |